**Conformers (computed, isolated molecules, atoms numbered as in the SMILES, hydrogens last, ±0.1 kcal/mol)**

C=C[C@H]1C[C@H]2CCO[C@H]2C[C@H]1C(F)(F)F

conformer,shape,relative energy (kcal/mol)
1,C1-C2-C3-C4 120°; C10-C11-C12-F13 -38°; C2 on C3 equatorial; C6 on C5 equatorial; O8 on C9 axial; C12 on C11 axial,0.00
2,C1-C2-C3-C4 114°; C10-C11-C12-F13 177°,0.14
3,C1-C2-C3-C4 -1°; C10-C11-C12-F13 -40°; C2 on C3 equatorial; C6 on C5 equatorial; O8 on C9 axial; C12 on C11 axial,0.42
4,C1-C2-C3-C4 113°; C10-C11-C12-F13 -65°,0.95
5,C1-C2-C3-C4 116°; C10-C11-C12-F13 -168°,1.09

C=C[C@H]1C[C@H]2CCO[C@@H]2C[C@@H]1C(F)(F)F

conformer,shape,relative energy (kcal/mol)
1,C1-C2-C3-C4 106°; C10-C11-C12-F13 -72°; C2 on C3 equatorial; C6 on C5 equatorial; O8 on C9 equatorial; C12 on C11 equatorial,0.00
2,C1-C2-C3-C4 -14°; C10-C11-C12-F13 44°; C2 on C3 equatorial; C6 on C5 equatorial; O8 on C9 equatorial; C12 on C11 equatorial,0.98

COC1(S(=O)(=O)N(C=O)[C@H]2CCCO2)CCCCC1

conformer,shape,relative energy (kcal/mol)
1,C1-O2-C3-S4 88°; O2-C3-S4-O5 -61°; C3-S4-N7-C8 -80°; S4-N7-C8-O9 175°; S4-N7-C10-C11 136°; O2 on C3 equatorial; S4 on C3 axial,0.00
2,C1-O2-C3-S4 -70°; O2-C3-S4-O5 -24°; C3-S4-N7-C8 90°; S4-N7-C8-O9 -180°; S4-N7-C10-C11 -76°; O2 on C3 axial; S4 on C3 equatorial,1.09
3,C1-O2-C3-S4 95°; O2-C3-S4-O5 55°; C3-S4-N7-C8 -97°; S4-N7-C8-O9 -170°; S4-N7-C10-C11 106°; O2 on C3 axial; S4 on C3 equatorial,1.21
4,C1-O2-C3-S4 -154°; O2-C3-S4-O5 166°; C3-S4-N7-C8 -80°; S4-N7-C8-O9 171°; S4-N7-C10-C11 132°; O2 on C3 equatorial; S4 on C3 axial,1.61
5,C1-O2-C3-S4 -84°; O2-C3-S4-O5 49°; C3-S4-N7-C8 -100°; S4-N7-C8-O9 -179°; S4-N7-C10-C11 129°,4.88

NC(=O)C/C=C\F

conformer,shape,relative energy (kcal/mol)
1,H8-N1-C2-O3 170°; N1-C2-C4-C5 77°; C2-C4-C5-C6 -90°,0.00
2,H8-N1-C2-O3 171°; N1-C2-C4-C5 148°; C2-C4-C5-C6 -138°,0.22
3,H8-N1-C2-O3 175°; N1-C2-C4-C5 155°; C2-C4-C5-C6 -138°,0.24

CC(=O)[C@H]1N[C@H]1C=O

conformer,shape,relative energy (kcal/mol)
1,C1-C2-C4-N5 170°; N5-C6-C7-O8 -150°,0.00
2,C1-C2-C4-N5 11°; N5-C6-C7-O8 7°,2.61
3,C1-C2-C4-N5 20°; N5-C6-C7-O8 27°,4.44

CC(=O)[C@H]1N[C@@H]1C=O

conformer,shape,relative energy (kcal/mol)
1,C1-C2-C4-N5 166°; N5-C6-C7-O8 159°,0.00
2,C1-C2-C4-N5 -22°; N5-C6-C7-O8 -13°,1.20
3,C1-C2-C4-N5 129°; N5-C6-C7-O8 -15°,2.68